Enthalpies of homolysis (computed, gas phase, 298.15 K, some bonds left out, from a machine-learned potential, ±0.5 kcal/mol)

**CC(C)(C)CC(=O)OCF**

| bond | radicals formed | enthalpy of homolysis (kcal/mol) |
| --- | --- | --- |
| C-C | C[C](C)C (tert-butyl radical) + [CH2]C(=O)OCF | 83.1 |
| C-C | [CH3] (methyl radical) + C[C](C)CC(=O)OCF | 86.9 |
| C-O | CC(C)(C)CC([O])=O + [CH2]F | 93.3 |
| C-O | CC(C)(C)C[C]=O + [O]CF | 94.2 |
| C-C | [CH2]C(C)(C)C + O=[C]OCF | 94.2 |
| C-H | CC(C)(C)[CH]C(=O)OCF + [H] (hydrogen atom) | 94.6 |
| C-H | CC(C)(C)CC(=O)O[CH]F + [H] (hydrogen atom) | 101.6 |
| C-H | [CH2]C(C)(C)CC(=O)OCF + [H] (hydrogen atom) | 102.8 |
| C-F | [CH2]OC(=O)CC(C)(C)C + [F] (fluorine atom) | 115.0 |

**Cc1cc(=O)c2ccccc2o1**

| bond | radicals formed | enthalpy of homolysis (kcal/mol) |
| --- | --- | --- |
| C-H | [CH2]c1cc(=O)c2ccccc2o1 + [H] (hydrogen atom) | 90.8 |
| C-C | [CH3] (methyl radical) + O=c1c[c]oc2ccccc12 | 107.1 |
| C-H | Cc1cc(=O)c2cc[c]cc2o1 + [H] (hydrogen atom) | 113.0 |
| C-H | Cc1cc(=O)c2c[c]ccc2o1 + [H] (hydrogen atom) | 113.5 |
| C-H | Cc1cc(=O)c2ccc[c]c2o1 + [H] (hydrogen atom) | 115.1 |
| C-H | Cc1cc(=O)c2[c]cccc2o1 + [H] (hydrogen atom) | 115.3 |
| C-H | Cc1[c]c(=O)c2ccccc2o1 + [H] (hydrogen atom) | 116.5 |

**NCc1cscc1S**

| bond | radicals formed | enthalpy of homolysis (kcal/mol) |
| --- | --- | --- |
| C-N | [NH2] (amino radical) + [CH2]c1cscc1S | 75.3 |
| S-H | NCc1cscc1[S] + [H] (hydrogen atom) | 79.0 |
| C-H | N[CH]c1cscc1S + [H] (hydrogen atom) | 84.4 |
| C-S | NCc1[c]csc1 + [SH] (sulfanyl radical) | 92.2 |
| N-H | [NH]Cc1cscc1S + [H] (hydrogen atom) | 101.3 |
| C-C | [CH2]N + Sc1[c]csc1 | 101.4 |
| C-H | NCc1[c]scc1S + [H] (hydrogen atom) | 117.3 |
| C-H | NCc1cs[c]c1S + [H] (hydrogen atom) | 118.5 |

**CSCC(=O)C=CCCN**

| bond | radicals formed | enthalpy of homolysis (kcal/mol) |
| --- | --- | --- |
| C-C | [CH2]C=CC(=O)CSC + [CH2]N | 65.3 |
| C-S | C[S] + [CH2]C(=O)C=CCCN | 68.3 |
| C-S | [CH3] (methyl radical) + NCCC=CC(=O)C[S] | 75.5 |
| C-C | [CH2]SC + NCCC=C[C]=O | 76.1 |
| C-H | CS[CH]C(=O)C=CCCN + [H] (hydrogen atom) | 83.7 |
| C-H | CSCC(=O)C=C[CH]CN + [H] (hydrogen atom) | 84.3 |
| C-N | [CH2]CC=CC(=O)CSC + [NH2] (amino radical) | 86.8 |
| C-H | CSCC(=O)C=CC[CH]N + [H] (hydrogen atom) | 92.6 |
| C-H | [CH2]SCC(=O)C=CCCN + [H] (hydrogen atom) | 94.6 |
| C-C | CSC[C]=O + [CH]=CCCN | 97.7 |
| N-H | CSCC(=O)C=CCC[NH] + [H] (hydrogen atom) | 100.5 |
| C-C | [CH]=CC(=O)CSC + [CH2]CN | 102.6 |
| C-H | CSCC(=O)C=[C]CCN + [H] (hydrogen atom) | 107.7 |
| C-H | CSCC(=O)[C]=CCCN + [H] (hydrogen atom) | 108.3 |

**c1ccc(OC2C3CC32)cc1**

| bond | radicals formed | enthalpy of homolysis (kcal/mol) |
| --- | --- | --- |
| C-O | [O]c1ccccc1 (phenoxy radical) + [CH]1C2CC12 | 68.7 |
| C-H | c1ccc(O[C]2C3CC23)cc1 + [H] (hydrogen atom) | 99.3 |
| C-H | [CH]1C2C1C2Oc1ccccc1 + [H] (hydrogen atom) | 100.4 |
| C-H | c1ccc(OC2[C]3CC32)cc1 + [H] (hydrogen atom) | 110.6 |
| C-H | [c]1cccc(OC2C3CC32)c1 + [H] (hydrogen atom) | 110.9 |
| C-H | [c]1ccccc1OC1C2CC21 + [H] (hydrogen atom) | 113.5 |
| C-H | [c]1ccc(OC2C3CC32)cc1 + [H] (hydrogen atom) | 113.6 |

**NCn1cnnn1**

| bond | radicals formed | enthalpy of homolysis (kcal/mol) |
| --- | --- | --- |
| C-N | [NH2] (amino radical) + [CH2]n1cnnn1 | 84.9 |
| C-H | N[CH]n1cnnn1 + [H] (hydrogen atom) | 90.9 |
| C-N | [CH2]N + C1=NN=N[N]1 | 95.0 |
| N-H | [NH]Cn1cnnn1 + [H] (hydrogen atom) | 103.1 |
| C-H | NCn1[c]nnn1 + [H] (hydrogen atom) | 120.7 |